Computed geometry and vibrations (isolated molecules, Å, at the energy minimum)

CC(C)[C@H]1N[C@@H]2CO[C@H](Cl)[C@@H](NN)[C@]2(C(=O)O)O1, C10H18ClN3O4

Frequencies (harmonic, cm-1): 28, 57, 60, 66, 95, 128, 166, 176, 202, 212, 218, 228, 236, 245, 281, 304, 342, 347, 363, 376, 394, 418, 453, 462, 483, 502, 549, 586, 681, 711, 733, 763, 777, 798, 832, 862, 885, 896, 929, 934, 953, 970, 974, 994, 1026, 1057, 1066, 1076, 1099, 1120, 1141, 1152, 1157, 1165, 1183, 1199, 1209, 1216, 1252, 1285, 1304, 1320, 1323, 1338, 1340, 1350, 1356, 1371, 1374, 1400, 1402, 1414, 1418, 1427, 1464, 1486, 1496, 1500, 1503, 1508, 1509, 1524, 1659, 1815, 2966, 3024, 3029, 3031, 3045, 3058, 3060, 3081, 3101, 3106, 3134, 3136, 3138, 3426, 3481, 3490, 3506, 3566
Zero-point energy: 790 kJ/mol
Entropy at 298.15 K (vibrations below 60 cm^-1 counted as 60): 561.1 J/(mol K)
Rotational constants (GHz): 0.583, 0.290, 0.252

36
C10H18ClN3O4
C -0.470 3.353 -0.348
C -1.038 2.144 -1.080
C -2.416 2.448 -1.652
C -1.125 0.945 -0.147
N -1.481 -0.278 -0.835
C -0.200 -0.891 -1.164
C -0.310 -2.371 -1.438
O -0.612 -3.086 -0.241
C 0.451 -2.971 0.654
Cl 0.136 -4.122 1.975
C 0.538 -1.555 1.205
N 1.651 -1.485 2.135
N 1.771 -0.172 2.704
C 0.682 -0.532 0.050
C 2.147 -0.396 -0.376
O 2.590 -1.059 -1.280
O 2.873 0.498 0.279
O 0.165 0.718 0.481
H -1.108 3.619 0.498
H -0.430 4.214 -1.014
H 0.531 3.157 0.028
H -0.362 1.873 -1.897
H -2.823 1.587 -2.177
H -3.107 2.720 -0.852
H -2.365 3.288 -2.344
H -1.848 1.154 0.646
H -1.977 -0.896 -0.202
H 0.221 -0.405 -2.045
H -1.128 -2.571 -2.124
H 0.628 -2.732 -1.864
H 1.396 -3.271 0.194
H -0.429 -1.337 1.682
H 1.485 -2.170 2.864
H 0.972 0.049 3.294
H 2.598 -0.189 3.287
H 2.393 0.719 1.104

CC(C)[C@H]1NC[C@H]2[C@@H]1C[C@](C[C@@H](O)Br)(C(F)(F)F)[C@@H]2C, C14H23BrF3NO

Frequencies (harmonic, cm-1): 32, 51, 56, 66, 73, 85, 103, 135, 154, 170, 185, 215, 220, 231, 246, 263, 278, 290, 301, 308, 331, 340, 365, 388, 397, 418, 427, 477, 492, 514, 536, 571, 597, 617, 648, 670, 724, 741, 768, 834, 852, 877, 885, 897, 913, 930, 939, 973, 986, 990, 1008, 1011, 1040, 1051, 1060, 1074, 1115, 1123, 1130, 1140, 1160, 1164, 1173, 1181, 1194, 1200, 1203, 1218, 1228, 1233, 1256, 1272, 1276, 1290, 1313, 1319, 1320, 1332, 1344, 1354, 1363, 1366, 1376, 1390, 1395, 1406, 1421, 1422, 1428, 1449, 1457, 1475, 1493, 1494, 1501, 1505, 1511, 1512, 1520, 1527, 2976, 3008, 3019, 3021, 3024, 3030, 3040, 3060, 3065, 3067, 3082, 3095, 3097, 3103, 3108, 3109, 3115, 3117, 3124, 3132, 3137, 3551, 3826
Zero-point energy: 959 kJ/mol
Entropy at 298.15 K (vibrations below 60 cm^-1 counted as 60): 621.7 J/(mol K)
Rotational constants (GHz): 0.458, 0.137, 0.129

43
C14H23BrF3NO
C 1.819 -3.523 -1.947
C 1.458 -2.044 -2.012
C 0.923 -1.702 -3.398
C 0.416 -1.660 -0.945
N 0.685 -2.131 0.415
C 1.749 -1.273 0.927
C 1.263 0.116 0.511
C 0.352 -0.142 -0.722
C -1.042 0.352 -0.316
C -0.837 1.386 0.804
C -2.029 1.518 1.768
C -3.291 2.142 1.218
O -3.800 1.360 0.203
Br -4.602 2.272 2.712
C -0.495 2.746 0.213
F -0.462 3.712 1.145
F -1.395 3.142 -0.704
F 0.696 2.762 -0.402
C 0.362 0.768 1.571
C 1.121 1.660 2.540
H 2.489 -3.791 -2.763
H 2.319 -3.784 -1.014
H 0.922 -4.140 -2.037
H 2.366 -1.457 -1.837
H 0.037 -2.303 -3.616
H 1.666 -1.915 -4.166
H 0.643 -0.653 -3.485
H -0.553 -2.055 -1.269
H 0.917 -3.114 0.451
H 2.730 -1.486 0.483
H 1.841 -1.377 2.009
H 2.096 0.775 0.271
H 0.711 0.400 -1.595
H -1.599 -0.479 0.120
H -1.625 0.734 -1.149
H -1.727 2.099 2.638
H -2.280 0.515 2.112
H -3.171 3.182 0.929
H -4.562 1.804 -0.179
H -0.091 -0.052 2.139
H 0.469 2.103 3.292
H 1.636 2.467 2.020
H 1.873 1.068 3.063